Effects of one substituent, calculated (isolated molecules, 298.15 K, machine-learned potential, ±2 kJ/mol)

**Bond dissociation enthalpy**

substituent: molecule; product; bond dissociation enthalpy (kJ/mol)
H: NCC(=O)NCC1CCC1; [NH]C(=O)CN + [CH2]C1CCC1; 405.1
propynyl: CC#CC(N)C(=O)NCC1CCC1; CC#CC(N)C([NH])=O + [CH2]C1CCC1; 405.4
4-aminophenyl: Nc1ccc(C(N)C(=O)NCC2CCC2)cc1; [NH]C(=O)C(N)c1ccc(N)cc1 + [CH2]C1CCC1; 406.4
cyano: N#CC(N)C(=O)NCC1CCC1; N#CC(N)C([NH])=O + [CH2]C1CCC1; 412.4
phenoxy: NC(Oc1ccccc1)C(=O)NCC1CCC1; [NH]C(=O)C(N)Oc1ccccc1 + [CH2]C1CCC1; 415.1
dimethylphosphino: CP(C)C(N)C(=O)NCC1CCC1; CP(C)C(N)C([NH])=O + [CH2]C1CCC1; 415.7

dimethylamino: CSc1cc(N(C)C)no1; CSc1[c]c(N(C)C)no1 + [H]; 505.2
cyclopropyl: CSc1cc(C2CC2)no1; CSc1[c]c(C2CC2)no1 + [H]; 507.6
acetoxy: CSc1cc(OC(C)=O)no1; CSc1[c]c(OC(C)=O)no1 + [H]; 508.1
benzyl: CSc1cc(Cc2ccccc2)no1; CSc1[c]c(Cc2ccccc2)no1 + [H]; 508.2
amino: CSc1cc(N)no1; CSc1[c]c(N)no1 + [H]; 509.0
methylthio: CSc1cc(SC)on1; CSc1[c]c(SC)on1 + [H]; 509.5
hydroxymethyl: CSc1cc(CO)no1; CSc1[c]c(CO)no1 + [H]; 509.6
aminomethyl: CSc1cc(CN)no1; CSc1[c]c(CN)no1 + [H]; 509.8
acetamido: CSc1cc(NC(C)=O)no1; CSc1[c]c(NC(C)=O)no1 + [H]; 510.6
methoxy: COc1cc(SC)on1; COc1[c]c(SC)on1 + [H]; 512.0
methoxycarbonyl: COC(=O)c1cc(SC)on1; COC(=O)c1[c]c(SC)on1 + [H]; 514.0
acetyl: CSc1cc(C(C)=O)no1; CSc1[c]c(C(C)=O)no1 + [H]; 514.1
formyl: CSc1cc(C=O)no1; CSc1[c]c(C=O)no1 + [H]; 514.1
bromo: CSc1cc(Br)no1; CSc1[c]c(Br)no1 + [H]; 515.1
carbamoyl: CSc1cc(C(N)=O)no1; CSc1[c]c(C(N)=O)no1 + [H]; 515.3
fluoro: CSc1cc(F)no1; CSc1[c]c(F)no1 + [H]; 515.3
chloro: CSc1cc(Cl)no1; CSc1[c]c(Cl)no1 + [H]; 515.6
methylsulfonyl: CSc1cc(S(C)(=O)=O)no1; CSc1[c]c(S(C)(=O)=O)no1 + [H]; 516.1
carboxy: CSc1cc(C(=O)O)no1; CSc1[c]c(C(=O)O)no1 + [H]; 516.4
nitro: CSc1cc([N+](=O)[O-])no1; CSc1[c]c([N+](=O)[O-])no1 + [H]; 517.7

**Proton affinity**

substituent: molecule; product; proton affinity (kJ/mol)
trifluoromethoxy: [N-]=[N+]=NC(=O)COC(F)(F)F; [N-]=[N+]=NC(=[OH+])COC(F)(F)F; 793.0
cyanomethyl: N#CCCC(=O)N=[N+]=[N-]; N#CCCC(=[OH+])N=[N+]=[N-]; 801.9
difluoromethyl: [N-]=[N+]=NC(=O)CC(F)F; [N-]=[N+]=NC(=[OH+])CC(F)F; 802.9
bromo: [N-]=[N+]=NC(=O)CBr; [N-]=[N+]=NC(=[OH+])CBr; 803.5
H: CC(=O)N=[N+]=[N-]; CC(=[OH+])N=[N+]=[N-]; 807.1
4-nitrophenyl: [N-]=[N+]=NC(=O)Cc1ccc([N+](=O)[O-])cc1; [N-]=[N+]=NC(=[OH+])Cc1ccc([N+](=O)[O-])cc1; 809.4
4-cyanophenyl: N#Cc1ccc(CC(=O)N=[N+]=[N-])cc1; N#Cc1ccc(CC(=[OH+])N=[N+]=[N-])cc1; 811.8
hydroxy: [N-]=[N+]=NC(=O)CO; [N-]=[N+]=NC(=[OH+])CO; 817.4
4-pyridyl: [N-]=[N+]=NC(=O)Cc1ccncc1; [N-]=[N+]=NC(=[OH+])Cc1ccncc1; 819.4
chloromethyl: [N-]=[N+]=NC(=O)CCCl; [N-]=[N+]=NC(=[OH+])CCCl; 821.9
fluoromethyl: [N-]=[N+]=NC(=O)CCF; [N-]=[N+]=NC(=[OH+])CCF; 822.2
silyl: [N-]=[N+]=NC(=O)C[SiH3]; [N-]=[N+]=NC(=[OH+])C[SiH3]; 823.6
cyclobutyl: [N-]=[N+]=NC(=O)CC1CCC1; [N-]=[N+]=NC(=[OH+])CC1CCC1; 833.2
isopropenyl: C=C(C)CC(=O)N=[N+]=[N-]; C=C(C)CC(=[OH+])N=[N+]=[N-]; 837.6
acetoxy: CC(=O)OCC(=O)N=[N+]=[N-]; CC(=O)OCC(=[OH+])N=[N+]=[N-]; 840.0
dimethylphosphino: CP(C)CC(=O)N=[N+]=[N-]; CP(C)CC(=[OH+])N=[N+]=[N-]; 842.5
benzyl: [N-]=[N+]=NC(=O)CCc1ccccc1; [N-]=[N+]=NC(=[OH+])CCc1ccccc1; 852.5
oxiranyl: [N-]=[N+]=NC(=O)CC1CO1; [N-]=[N+]=NC(=[OH+])CC1CO1; 854.7
methoxycarbonyl: COC(=O)CC(=O)N=[N+]=[N-]; COC(=O)CC(=[OH+])N=[N+]=[N-]; 865.8
2-oxopropyl: CC(=O)CCC(=O)N=[N+]=[N-]; CC(=O)CCC(=[OH+])N=[N+]=[N-]; 881.8